**Deprotonation enthalpies, computed (gas phase, 298.15 K, ±0.5 kcal/mol)**

CC(=O)NC1CCCO1:

| ion formed | atom | deprotonation enthalpy (kcal/mol) |
| --- | --- | --- |
| CC(=O)[N-]C1CCCO1 | N | 355.6 |
| [CH2-]C(=O)NC1CCCO1 | C | 373.6 |

CS(=O)(=O)C1CCCO1:

| ion formed | atom | deprotonation enthalpy (kcal/mol) |
| --- | --- | --- |
| [CH2-]S(=O)(=O)C1CCCO1 | C | 366.3 |
| CS(=O)(=O)[C-]1CCCO1 | C | 374.2 |

CS(=O)C1CCCO1:

| ion formed | atom | deprotonation enthalpy (kcal/mol) |
| --- | --- | --- |
| [CH2-]S(=O)C1CCCO1 | C | 372.9 |
| CS(=O)[C-]1CCCO1 | C | 378.2 |

N#CCC1CCCO1:

| ion formed | atom | deprotonation enthalpy (kcal/mol) |
| --- | --- | --- |
| N#C[CH-]C1CCCO1 | C | 366.8 |

NC(=O)C1CCCO1:

| ion formed | atom | deprotonation enthalpy (kcal/mol) |
| --- | --- | --- |
| [NH-]C(=O)C1CCCO1 | N | 360.8 |
| NC(=O)[C-]1CCCO1 | C | 380.0 |

O=C(O)CC1CCCO1:

| ion formed | atom | deprotonation enthalpy (kcal/mol) |
| --- | --- | --- |
| O=C([O-])CC1CCCO1 | O | 342.5 |
| O=C(O)[CH-]C1CCCO1 | C | 362.7 |